## Geometry and vibrations of C[C@@H]([C@H]1OCS[C@@H]1OC(F)(F)F)N1CCOC1, C9H14F3NO3S, computed (isolated molecules, Å, at the energy minimum)

Harmonic vibrations (cm^-1): 26, 30, 44, 68, 78, 115, 132, 165, 167, 177, 246, 261, 274, 295, 304, 366, 388, 433, 472, 493, 536, 567, 630, 655, 680, 688, 707, 739, 769, 784, 816, 858, 882, 929, 948, 950, 974, 982, 1005, 1050, 1063, 1071, 1083, 1095, 1113, 1126, 1179, 1185, 1195, 1209, 1231, 1246, 1247, 1254, 1270, 1309, 1323, 1336, 1339, 1351, 1364, 1370, 1388, 1394, 1410, 1412, 1416, 1499, 1509, 1511, 1520, 1529, 1542, 3003, 3012, 3033, 3040, 3043, 3046, 3069, 3098, 3121, 3126, 3132, 3143, 3151, 3168
Zero-point energy: 640 kJ/mol
Entropy at 298.15 K (vibrations below 60 cm^-1 counted as 60): 539.6 J/(mol K)
Rotational constants (GHz): 0.643, 0.281, 0.231

31
C[C@@H]([C@H]1OCS[C@@H]1OC(F)(F)F)N1CCOC1 C9H14F3NO3S
H 0.852 1.326 -0.441
H -0.263 2.563 1.356
H 0.700 -1.199 3.451
C -0.024 0.876 0.035
C -2.896 0.763 -1.479
C -0.865 1.996 0.645
H 1.159 0.587 1.804
H -2.230 -1.296 -1.218
C 3.702 -1.001 -0.196
H -1.722 1.597 1.183
O 2.818 -0.585 0.722
C -2.058 -0.322 -0.762
H -3.653 0.319 -2.127
C 1.486 -1.109 0.569
S 1.165 -2.601 1.526
O -0.486 -0.642 1.859
H -0.677 -2.276 3.058
C 0.100 -1.639 2.651
C 0.549 -0.021 1.125
F 3.387 -0.584 -1.430
F 3.797 -2.331 -0.258
H 1.287 -1.299 -0.481
H 0.075 1.388 -2.477
N -0.661 0.064 -1.007
H -3.379 1.449 -0.785
H -2.261 -0.401 0.299
C -0.768 0.729 -2.281
F 4.886 -0.507 0.115
H -1.217 2.672 -0.131
H -0.846 -0.026 -3.070
O -1.960 1.510 -2.254